**Computed reaction thermochemistry (isolated molecules, 298.15 K, ±0.6 kcal/mol)**

reaction: type, ΔH (kcal/mol), ΔG (kcal/mol)
C=CCC + C=NCS = C=CCC=NCS + C: reverse of the exchange of groups with methane, -8.3, -6.5
SCN=CCCCCl = C=CCC=NCS + Cl: reverse of the addition of hydrogen chloride to the C=C bond, 15.7, 4.7
CS(=O)(=O)CN=CCCCCl = C=CCC=NCS(C)(=O)=O + Cl: reverse of the addition of hydrogen chloride to the C=C bond, 16.7, 5.5
CS(=O)(=O)CN=CCC1CC=CCC1 = C=CCC=NCS(C)(=O)=O + C=CC=C: reverse of the Diels-Alder reaction with 1,3-butadiene, 39.8, 24.9
BrCC(Br)CC=NCc1ccccc1 = C=CCC=NCc1ccccc1 + BrBr: reverse of the addition of bromine to the C=C bond, 30.4, 17.8
CC(Br)CC=NCc1ccccc1 = C=CCC=NCc1ccccc1 + Br: reverse of the addition of hydrogen bromide to the C=C bond, 20.1, 8.7
COC(=O)CC=NCCCO = C=CCN=CCC(=O)OC + O: reverse of the addition of water to the C=C bond, 12.2, -0.3
COC(=O)CC=NCC(C)O = C=CCN=CCC(=O)OC + O: reverse of the addition of water to the C=C bond, 15.3, 3.6
CC(C)(C)CC=NCC1CC=CCC1 = C=CCN=CCC(C)(C)C + C=CC=C: reverse of the Diels-Alder reaction with 1,3-butadiene, 40.6, 25.7
C=CC(Cl)N=CCC(C)(C)C + Cl = C=CCN=CCC(C)(C)C + ClCl: reverse of the chlorination of a saturated carbon, 30.0, 29.5
CC(O)CN=CCC(F)(F)F = C=CCN=CCC(F)(F)F + O: reverse of the addition of water to the C=C bond, 15.0, 3.3
OCCCN=CCC(F)(F)F = C=CCN=CCC(F)(F)F + O: reverse of the addition of water to the C=C bond, 11.1, -0.8
C=CCN=C + CCC(N)=O = C=CCN=CCC(N)=O + C: reverse of the exchange of groups with methane, -9.5, -6.2
C=CCNCCC(N)=O = C=CCN=CCC(N)=O + [H][H]: reverse of the hydrogenation of the C=N bond, 21.1, 12.2
CCCC=NCC(C)Cl = C=CCN=CCCC + Cl: reverse of the addition of hydrogen chloride to the C=C bond, 19.1, 8.1
C=CCN=CC(Cl)CC + Cl = C=CCN=CCCC + ClCl: reverse of the chlorination of a saturated carbon, 29.9, 29.4